Enthalpies of homolysis (calculated, isolated molecules, 298.15 K, from a machine-learned potential, ±0.5 kcal/mol)

CC(C)(C)C=CN[N+](=O)[O-]:

| bond | radicals formed | enthalpy of homolysis (kcal/mol) |
| --- | --- | --- |
| C-C | [CH3] + C[C](C)C=CN[N+](=O)[O-] | 70.9 |
| C-C | C[C](C)C + [CH]=CN[N+](=O)[O-] | 99.9 |
| C-N | [CH]=CC(C)(C)C + [NH][N+](=O)[O-] | 102.8 |
| C-H | [CH2]C(C)(C)C=CN[N+](=O)[O-] + [H] | 102.4 |
| C-H | CC(C)(C)[C]=CN[N+](=O)[O-] + [H] | 109.7 |
| C-H | CC(C)(C)C=[C]N[N+](=O)[O-] + [H] | 108.8 |
| N-H | CC(C)(C)C=C[N][N+](=O)[O-] + [H] | 86.2 |
| N-N | CC(C)(C)C=C[NH] + O=[N+][O-] | 34.7 |

N#Cc1ccc(C(N)=O)cn1:

| bond | radicals formed | enthalpy of homolysis (kcal/mol) |
| --- | --- | --- |
| C-C | [C]#N + NC(=O)c1cc[c]nc1 | 125.6 |
| C-C | N#Cc1cc[c]cn1 + N[C]=O | 100.5 |
| C-N | N#Cc1ccc([C]=O)cn1 + [NH2] | 99.8 |
| C-H | N#Cc1[c]cc(C(N)=O)cn1 + [H] | 114.9 |
| C-H | N#Cc1c[c]c(C(N)=O)cn1 + [H] | 111.8 |
| N-H | N#Cc1ccc(C([NH])=O)cn1 + [H] | 111.5 |
| C-H | N#Cc1ccc(C(N)=O)[c]n1 + [H] | 105.7 |

CC(C)c1cccc(Br)c1:

| bond | radicals formed | enthalpy of homolysis (kcal/mol) |
| --- | --- | --- |
| C-C | [CH3] + C[CH]c1cccc(Br)c1 | 76.9 |
| C-C | C[CH]C + Brc1c[c]ccc1 | 101.1 |
| C-Br | CC(C)c1c[c]ccc1 + [Br] | 82.2 |
| C-H | [CH2]C(C)c1cccc(Br)c1 + [H] | 101.6 |
| C-H | C[C](C)c1cccc(Br)c1 + [H] | 86.9 |
| C-H | CC(C)c1[c]ccc(Br)c1 + [H] | 112.7 |
| C-H | CC(C)c1c[c]cc(Br)c1 + [H] | 112.6 |
| C-H | CC(C)c1cc[c]c(Br)c1 + [H] | 114.3 |
| C-H | CC(C)c1[c]c(Br)ccc1 + [H] | 113.2 |

[N-]=[N+]=CCCF:

| bond | radicals formed | enthalpy of homolysis (kcal/mol) |
| --- | --- | --- |
| C-C | [CH]=[N+]=[N-] + [CH2]CF | 86.4 |
| C-C | [CH2]C=[N+]=[N-] + [CH2]F | 73.3 |
| C-F | [CH2]CC=[N+]=[N-] + [F] | 113.1 |
| C-H | [N-]=[N+]=[C]CCF + [H] | 96.3 |
| C-H | [N-]=[N+]=C[CH]CF + [H] | 75.3 |
| C-H | [N-]=[N+]=CC[CH]F + [H] | 99.8 |

NC(O)(O)CCc1ccccc1:

| bond | radicals formed | enthalpy of homolysis (kcal/mol) |
| --- | --- | --- |
| C-N | [NH2] + O[C](O)CCc1ccccc1 | 91.1 |
| C-O | N[C](O)CCc1ccccc1 + [OH] | 101.5 |
| C-C | N[C](O)O + [CH2]Cc1ccccc1 | 89.1 |
| C-C | [CH2]C(N)(O)O + [CH2]c1ccccc1 | 79.3 |
| C-C | [CH2]CC(N)(O)O + [c]1ccccc1 | 102.9 |
| N-H | [NH]C(O)(O)CCc1ccccc1 + [H] | 104.2 |
| O-H | NC([O])(O)CCc1ccccc1 + [H] | 107.5 |
| C-H | NC(O)(O)[CH]Cc1ccccc1 + [H] | 100.3 |
| C-H | NC(O)(O)C[CH]c1ccccc1 + [H] | 87.7 |
| C-H | NC(O)(O)CCc1[c]cccc1 + [H] | 112.4 |
| C-H | NC(O)(O)CCc1c[c]ccc1 + [H] | 112.4 |
| C-H | NC(O)(O)CCc1cc[c]cc1 + [H] | 113.0 |

C#Cc1ccc2ccc(Br)cc2n1:

| bond | radicals formed | enthalpy of homolysis (kcal/mol) |
| --- | --- | --- |
| C-C | [C]#C + Brc1ccc2cc[c]nc2c1 | 132.2 |
| C-Br | C#Cc1ccc2cc[c]cc2n1 + [Br] | 81.9 |
| C-H | [C]#Cc1ccc2ccc(Br)cc2n1 + [H] | 133.6 |
| C-H | C#Cc1[c]cc2ccc(Br)cc2n1 + [H] | 114.2 |
| C-H | C#Cc1c[c]c2ccc(Br)cc2n1 + [H] | 112.9 |
| C-H | C#Cc1ccc2[c]cc(Br)cc2n1 + [H] | 113.1 |
| C-H | C#Cc1ccc2c[c]c(Br)cc2n1 + [H] | 114.4 |
| C-H | C#Cc1ccc2ccc(Br)[c]c2n1 + [H] | 116.4 |

CC(=O)NC1CC(C(C)(C)C)CCC1=O:

| bond | radicals formed | enthalpy of homolysis (kcal/mol) |
| --- | --- | --- |
| C-C | [CH3] + CC(C)(C)C1CCC(=O)C(N[C]=O)C1 | 88.9 |
| C-N | C[C]=O + CC(C)(C)C1CCC(=O)C([NH])C1 | 98.8 |
| C-N | CC([NH])=O + CC(C)(C)C1C[CH]C(=O)CC1 | 90.4 |
| C-C | CC(=O)NC1C[CH]CCC1=O + C[C](C)C | 83.9 |
| C-C | C[C](C)C1CCC(=O)C(NC(C)=O)C1 + [CH3] | 85.8 |
| C-H | [CH2]C(=O)NC1CC(C(C)(C)C)CCC1=O + [H] | 98.3 |
| N-H | CC(=O)[N]C1CC(C(C)(C)C)CCC1=O + [H] | 109.4 |
| C-H | CC(=O)N[C]1CC(C(C)(C)C)CCC1=O + [H] | 80.8 |
| C-H | CC(=O)NC1[CH]C(C(C)(C)C)CCC1=O + [H] | 99.1 |
| C-H | CC(=O)NC1C[C](C(C)(C)C)CCC1=O + [H] | 97.1 |
| C-H | [CH2]C(C)(C)C1CCC(=O)C(NC(C)=O)C1 + [H] | 101.6 |
| C-H | CC(=O)NC1CC(C(C)(C)C)[CH]CC1=O + [H] | 98.4 |
| C-H | CC(=O)NC1CC(C(C)(C)C)C[CH]C1=O + [H] | 91.8 |

c1nc2c(n1CC13CCCCSC1CNCC3)CCOC2:

| bond | radicals formed | enthalpy of homolysis (kcal/mol) |
| --- | --- | --- |
| C-N | C1=NC2=C(CCOC2)[N]1 + [CH2]C12CCCCSC1CNCC2 | 74.5 |
| C-C | [CH2]n1cnc2c1CCOC2 + C1CC[C]2CCNCC2SC1 | 76.0 |
| C-H | [c]1nc2c(n1CC13CCCCSC1CNCC3)CCOC2 + [H] | 116.1 |
| C-H | [CH](n1cnc2c1CCOC2)C12CCCCSC1CNCC2 + [H] | 95.2 |
| C-H | [CH]1CCCSC2CNCCC12Cn1cnc2c1CCOC2 + [H] | 93.2 |
| C-H | [CH]1CCSC2CNCCC2(Cn2cnc3c2CCOC3)C1 + [H] | 95.8 |
| C-H | [CH]1CCC2(Cn3cnc4c3CCOC4)CCNCC2SC1 + [H] | 95.1 |
| C-H | [CH]1CCCC2(Cn3cnc4c3CCOC4)CCNCC2S1 + [H] | 90.9 |
| C-H | c1nc2c(n1CC13CCCCS[C]1CNCC3)CCOC2 + [H] | 90.4 |
| C-H | [CH]1NCCC2(Cn3cnc4c3CCOC4)CCCCSC12 + [H] | 86.6 |
| N-H | c1nc2c(n1CC13CCCCSC1C[N]CC3)CCOC2 + [H] | 95.2 |
| C-H | [CH]1CC2(Cn3cnc4c3CCOC4)CCCCSC2CN1 + [H] | 89.5 |
| C-H | [CH]1CNCC2SCCCCC12Cn1cnc2c1CCOC2 + [H] | 98.9 |
| C-H | [CH]1COCc2ncn(CC34CCCCSC3CNCC4)c21 + [H] | 85.0 |
| C-H | [CH]1Cc2c(ncn2CC23CCCCSC2CNCC3)CO1 + [H] | 95.9 |
| C-H | [CH]1OCCc2c1ncn2CC12CCCCSC1CNCC2 + [H] | 85.8 |